**Dissociation curves of benzene (c1ccccc1) and chloroform (ClC(Cl)Cl), C···Cl, computed (isolated molecules, molecules kept rigid in the shapes that they have in contact, zero with the same shapes far apart, ±0.004 eV)**

distance (Å)  interaction energy (eV)
3.50          -0.125
3.70          -0.219
3.90          -0.241
4.10          -0.229
4.30          -0.202
4.60          -0.158
4.90          -0.119
5.40          -0.074
5.90          -0.046
6.90          -0.021
7.90          -0.010
9.90          -0.003